Computed electron affinities of radicals (gas phase, 298.15 K, ±1.8 kJ/mol)

| radical | anion | electron affinity (kJ/mol) |
| --- | --- | --- |
| O=C[C]1CC1CCl | O=C[C-]1CC1CCl | 211.0 |
| [O]B(O)C1CC1 | [O-]B(O)C1CC1 | 291.0 |
| [O]B(O)C1CC1CCl | [O-]B(O)C1CC1CCl | 319.1 |